**Bond lengths and angles (computed, gas phase, atoms numbered as in the SMILES, hydrogens last)**

Nc1ccc(/C=C/OP(=O)(O)O)cc1:

| bond | length (Å) |
| --- | --- |
| N1-C2 | 1.396 |
| C2:C3 | 1.398 |
| C3:C4 | 1.384 |
| C4:C5 | 1.399 |
| C5-C6 | 1.464 |
| C6=C7 | 1.331 |
| C7-O8 | 1.391 |
| O8-P9 | 1.579 |
| P9=O10 | 1.455 |
| P9-O11 | 1.575 |
| P9-O12 | 1.574 |
| C5:C13 | 1.396 |
| C13:C14 | 1.388 |
| C14:C2 | 1.394 |

| angle | value (degrees) |
| --- | --- |
| N1-C2-C3 | 120.6 |
| N1-C2-C14 | 120.9 |
| C3-C2-C14 | 118.5 |
| C2-C3-C4 | 120.7 |
| C3-C4-C5 | 121.2 |
| C4-C5-C6 | 123.2 |
| C4-C5-C13 | 117.5 |
| C6-C5-C13 | 119.3 |
| C5-C6-C7 | 124.9 |
| C6-C7-O8 | 119.6 |
| C7-O8-P9 | 118.8 |
| O8-P9-O10 | 116.0 |
| O8-P9-O11 | 102.6 |
| O8-P9-O12 | 101.6 |

O=C(O)/C=C/OP(=O)(O)O:

| bond | length (Å) |
| --- | --- |
| O1=C2 | 1.205 |
| C2-O3 | 1.349 |
| C2-C4 | 1.470 |
| C4=C5 | 1.331 |
| C5-O6 | 1.368 |
| O6-P7 | 1.592 |
| P7=O8 | 1.452 |
| P7-O9 | 1.572 |
| P7-O10 | 1.570 |

| angle | value (degrees) |
| --- | --- |
| O1-C2-O3 | 122.7 |
| O1-C2-C4 | 126.2 |
| O3-C2-C4 | 111.1 |
| C2-C4-C5 | 118.5 |
| C4-C5-O6 | 120.1 |
| C5-O6-P7 | 119.8 |
| O6-P7-O8 | 115.5 |
| O6-P7-O9 | 101.6 |
| O6-P7-O10 | 101.2 |
| O8-P7-O9 | 116.5 |
| O8-P7-O10 | 117.0 |
| O9-P7-O10 | 102.6 |

O=C(O)/C=C\OP(=O)(O)O:

| bond | length (Å) |
| --- | --- |
| O1=C2 | 1.215 |
| C2-O3 | 1.338 |
| C2-C4 | 1.469 |
| C4=C5 | 1.335 |
| C5-O6 | 1.362 |
| O6-P7 | 1.613 |
| P7=O8 | 1.451 |
| P7-O9 | 1.553 |
| P7-O10 | 1.573 |

| angle | value (degrees) |
| --- | --- |
| O1-C2-O3 | 121.5 |
| O1-C2-C4 | 126.9 |
| O3-C2-C4 | 111.6 |
| C2-C4-C5 | 123.9 |
| C4-C5-O6 | 123.0 |
| C5-O6-P7 | 119.3 |
| O6-P7-O8 | 114.0 |
| O6-P7-O9 | 102.9 |
| O6-P7-O10 | 100.6 |
| O8-P7-O9 | 117.3 |
| O8-P7-O10 | 115.6 |
| O9-P7-O10 | 104.4 |

O=P(O)(O)O/C=C/C(F)(F)F:

| bond | length (Å) |
| --- | --- |
| O1=P2 | 1.453 |
| P2-O3 | 1.570 |
| P2-O4 | 1.571 |
| P2-O5 | 1.591 |
| O5-C6 | 1.372 |
| C6=C7 | 1.325 |
| C7-C8 | 1.485 |
| C8-F9 | 1.336 |
| C8-F10 | 1.340 |
| C8-F11 | 1.340 |

| angle | value (degrees) |
| --- | --- |
| O1-P2-O3 | 117.1 |
| O1-P2-O4 | 116.5 |
| O1-P2-O5 | 115.1 |
| O3-P2-O4 | 102.4 |
| O3-P2-O5 | 101.5 |
| O4-P2-O5 | 101.7 |
| P2-O5-C6 | 119.5 |
| O5-C6-C7 | 119.7 |
| C6-C7-C8 | 121.2 |
| C7-C8-F9 | 112.7 |
| C7-C8-F10 | 111.3 |
| C7-C8-F11 | 111.2 |
| F9-C8-F10 | 107.3 |
| F9-C8-F11 | 107.3 |

O=P(O)(O)O/C=C/CCO:

| bond | length (Å) |
| --- | --- |
| O1=P2 | 1.454 |
| P2-O3 | 1.576 |
| P2-O4 | 1.573 |
| P2-O5 | 1.579 |
| O5-C6 | 1.388 |
| C6=C7 | 1.327 |
| C7-C8 | 1.495 |
| C8-C9 | 1.525 |
| C9-O10 | 1.415 |

| angle | value (degrees) |
| --- | --- |
| O1-P2-O3 | 115.7 |
| O1-P2-O4 | 116.3 |
| O1-P2-O5 | 116.3 |
| O3-P2-O4 | 103.0 |
| O3-P2-O5 | 101.8 |
| O4-P2-O5 | 101.5 |
| P2-O5-C6 | 118.9 |
| O5-C6-C7 | 120.3 |
| C6-C7-C8 | 122.6 |
| C7-C8-C9 | 111.2 |
| C8-C9-O10 | 112.0 |

O=P(O)(O)O/C=C\CCO:

| bond | length (Å) |
| --- | --- |
| O1=P2 | 1.453 |
| P2-O3 | 1.578 |
| P2-O4 | 1.558 |
| P2-O5 | 1.599 |
| O5-C6 | 1.384 |
| C6=C7 | 1.328 |
| C7-C8 | 1.497 |
| C8-C9 | 1.517 |
| C9-O10 | 1.431 |

| angle | value (degrees) |
| --- | --- |
| O1-P2-O3 | 114.9 |
| O1-P2-O4 | 115.7 |
| O1-P2-O5 | 115.3 |
| O3-P2-O4 | 104.6 |
| O3-P2-O5 | 100.5 |
| O4-P2-O5 | 104.0 |
| P2-O5-C6 | 117.4 |
| O5-C6-C7 | 120.5 |
| C6-C7-C8 | 124.3 |
| C7-C8-C9 | 113.0 |
| C8-C9-O10 | 108.7 |